Bond dissociation enthalpies (calculated, gas phase, 298.15 K, machine-learned potential, ±2 kJ/mol)

O=C(CC1CCC1)c1ccco1

bond  radicals formed                              bond dissociation enthalpy (kJ/mol)
C-C   O=[C]c1ccco1 + [CH2]C1CCC1                   357
C-C   [CH2]C(=O)c1ccco1 + [CH]1CCC1                355
C-C   O=[C]CC1CCC1 + [c]1ccco1                     447
C-H   O=C([CH]C1CCC1)c1ccco1 + hydrogen atom, [H]  379
C-H   O=C(C[C]1CCC1)c1ccco1 + hydrogen atom, [H]   410
C-H   O=C(CC1[CH]CC1)c1ccco1 + hydrogen atom, [H]  420
C-H   O=C(CC1C[CH]C1)c1ccco1 + hydrogen atom, [H]  418
C-H   O=C(CC1CCC1)c1[c]cco1 + hydrogen atom, [H]   507
C-H   O=C(CC1CCC1)c1c[c]co1 + hydrogen atom, [H]   502
C-H   O=C(CC1CCC1)c1cc[c]o1 + hydrogen atom, [H]   500

C=CCOC=COC(C)=O

bond  radicals formed                           bond dissociation enthalpy (kJ/mol)
C-C   vinyl radical, [CH]=C + [CH2]OC=COC(C)=O  409
C-O   allyl radical, [CH2]C=C + CC(=O)OC=C[O]   182
C-O   C=CC[O] + [CH]=COC(C)=O                   416
C-O   [CH]=COCC=C + CC([O])=O                   407
C-O   C=CCOC=C[O] + acetyl radical, C[C]=O      280
C-C   C=CCOC=CO[C]=O + methyl radical, [CH3]    399
C-H   [CH]=CCOC=COC(C)=O + hydrogen atom, [H]   467
C-H   C=[C]COC=COC(C)=O + hydrogen atom, [H]    460
C-H   C=C[CH]OC=COC(C)=O + hydrogen atom, [H]   347
C-H   C=CCO[C]=COC(C)=O + hydrogen atom, [H]    462
C-H   C=CCOC=[C]OC(C)=O + hydrogen atom, [H]    473
C-H   [CH2]C(=O)OC=COCC=C + hydrogen atom, [H]  411

CC(C)(CN)C1CCCNCC1

bond  radicals formed                               bond dissociation enthalpy (kJ/mol)
C-C   methyl radical, [CH3] + C[C](CN)C1CCCNCC1     360
C-C   C[C](C)C1CCCNCC1 + [CH2]N                     323
C-N   [CH2]C(C)(C)C1CCCNCC1 + amino radical, [NH2]  353
C-C   C[C](C)CN + [CH]1CCCNCC1                      334
C-H   [CH2]C(C)(CN)C1CCCNCC1 + hydrogen atom, [H]   423
C-H   CC(C)([CH]N)C1CCCNCC1 + hydrogen atom, [H]    384
N-H   CC(C)(C[NH])C1CCCNCC1 + hydrogen atom, [H]    414
C-H   CC(C)(CN)[C]1CCCNCC1 + hydrogen atom, [H]     396
C-H   CC(C)(CN)C1[CH]CCNCC1 + hydrogen atom, [H]    398
C-H   CC(C)(CN)C1C[CH]CNCC1 + hydrogen atom, [H]    401
C-H   CC(C)(CN)C1CC[CH]NCC1 + hydrogen atom, [H]    376
N-H   CC(C)(CN)C1CCC[N]CC1 + hydrogen atom, [H]     394
C-H   CC(C)(CN)C1C[CH]NCCC1 + hydrogen atom, [H]    378
C-H   CC(C)(CN)C1[CH]CNCCC1 + hydrogen atom, [H]    403

ON=Cc1ccccc1C(Cl)=NO

bond  radicals formed                                 bond dissociation enthalpy (kJ/mol)
N-O   hydroxyl radical, [OH] + [N]=Cc1ccccc1C(Cl)=NO  263
C-C   [CH]=NO + ON=C(Cl)c1[c]cccc1                    462
C-C   ON=Cc1[c]cccc1 + ON=[C]Cl                       466
C-Cl  ON=[C]c1ccccc1C=NO + chlorine atom, [Cl]        356
N-O   [N]=C(Cl)c1ccccc1C=NO + hydroxyl radical, [OH]  264
O-H   [O]N=Cc1ccccc1C(Cl)=NO + hydrogen atom, [H]     349
C-H   ON=[C]c1ccccc1C(Cl)=NO + hydrogen atom, [H]     428
C-H   ON=Cc1[c]cccc1C(Cl)=NO + hydrogen atom, [H]     477
C-H   ON=Cc1c[c]ccc1C(Cl)=NO + hydrogen atom, [H]     473
C-H   ON=Cc1cc[c]cc1C(Cl)=NO + hydrogen atom, [H]     474
C-H   ON=Cc1ccc[c]c1C(Cl)=NO + hydrogen atom, [H]     475
O-H   [O]N=C(Cl)c1ccccc1C=NO + hydrogen atom, [H]     363

C=CC(OC)OC=CCl

bond  radicals formed                          bond dissociation enthalpy (kJ/mol)
C-C   vinyl radical, [CH]=C + CO[CH]OC=CCl     420
C-O   C=C[CH]OC=CCl + methoxy radical, C[O]    317
C-O   C=CC([O])OC=CCl + methyl radical, [CH3]  356
C-O   C=C[CH]OC + [O]C=CCl                     206
C-O   C=CC([O])OC + [CH]=CCl                   417
C-Cl  [CH]=COC(C=C)OC + chlorine atom, [Cl]    405
C-H   [CH]=CC(OC)OC=CCl + hydrogen atom, [H]   469
C-H   C=[C]C(OC)OC=CCl + hydrogen atom, [H]    464
C-H   C=C[C](OC)OC=CCl + hydrogen atom, [H]    359
C-H   [CH2]OC(C=C)OC=CCl + hydrogen atom, [H]  412
C-H   C=CC(OC)O[C]=CCl + hydrogen atom, [H]    456
C-H   C=CC(OC)OC=[C]Cl + hydrogen atom, [H]    469

CC(=O)C1CCCCC1Br

bond  radicals formed                            bond dissociation enthalpy (kJ/mol)
C-C   methyl radical, [CH3] + O=[C]C1CCCCC1Br    357
C-C   acetyl radical, C[C]=O + BrC1[CH]CCCC1     333
C-Br  CC(=O)C1[CH]CCCC1 + bromine atom, [Br]     303
C-H   [CH2]C(=O)C1CCCCC1Br + hydrogen atom, [H]  402
C-H   CC(=O)[C]1CCCCC1Br + hydrogen atom, [H]    371
C-H   CC(=O)C1[CH]CCCC1Br + hydrogen atom, [H]   417
C-H   CC(=O)C1C[CH]CCC1Br + hydrogen atom, [H]   416
C-H   CC(=O)C1CC[CH]CC1Br + hydrogen atom, [H]   416
C-H   CC(=O)C1CCC[CH]C1Br + hydrogen atom, [H]   406
C-H   CC(=O)C1CCCC[C]1Br + hydrogen atom, [H]    412

CC(C)C(O)(O)Cc1ccc(C(F)(F)F)cc1

bond  radicals formed                                           bond dissociation enthalpy (kJ/mol)
C-C   methyl radical, [CH3] + C[CH]C(O)(O)Cc1ccc(C(F)(F)F)cc1   371
C-C   isopropyl radical, C[CH]C + O[C](O)Cc1ccc(C(F)(F)F)cc1    363
C-O   CC(C)[C](O)Cc1ccc(C(F)(F)F)cc1 + hydroxyl radical, [OH]   422
C-C   CC(C)[C](O)O + [CH2]c1ccc(C(F)(F)F)cc1                    322
C-C   [CH2]C(O)(O)C(C)C + FC(F)(F)c1cc[c]cc1                    442
C-C   CC(C)C(O)(O)Cc1cc[c]cc1 + F[C](F)F                        464
C-F   CC(C)C(O)(O)Cc1ccc([C](F)F)cc1 + fluorine atom, [F]       499
C-H   [CH2]C(C)C(O)(O)Cc1ccc(C(F)(F)F)cc1 + hydrogen atom, [H]  422
C-H   C[C](C)C(O)(O)Cc1ccc(C(F)(F)F)cc1 + hydrogen atom, [H]    406
O-H   CC(C)C([O])(O)Cc1ccc(C(F)(F)F)cc1 + hydrogen atom, [H]    448
C-H   CC(C)C(O)(O)[CH]c1ccc(C(F)(F)F)cc1 + hydrogen atom, [H]   380
C-H   CC(C)C(O)(O)Cc1[c]cc(C(F)(F)F)cc1 + hydrogen atom, [H]    474
C-H   CC(C)C(O)(O)Cc1c[c]c(C(F)(F)F)cc1 + hydrogen atom, [H]    477

COC1C=C1c1ccc(F)cc1

bond  radicals formed                               bond dissociation enthalpy (kJ/mol)
C-O   methyl radical, [CH3] + [O]C1C=C1c1ccc(F)cc1  306
C-O   methoxy radical, C[O] + Fc1ccc(C2=C[CH]2)cc1  372
C-C   COC1[C]=C1 + Fc1cc[c]cc1                      486
C-F   COC1C=C1c1cc[c]cc1 + fluorine atom, [F]       530
C-H   [CH2]OC1C=C1c1ccc(F)cc1 + hydrogen atom, [H]  401
C-H   CO[C]1C=C1c1ccc(F)cc1 + hydrogen atom, [H]    418
C-H   COC1[C]=C1c1ccc(F)cc1 + hydrogen atom, [H]    450
C-H   COC1C=C1c1[c]cc(F)cc1 + hydrogen atom, [H]    476
C-H   COC1C=C1c1c[c]c(F)cc1 + hydrogen atom, [H]    482